Computed positions (Å), displacements from the relaxed shape (Å), forces (kJ/mol/Å, ±0.9) and work on the way back, half of force times distance (kJ/mol), distorted molecules. Atoms in the order of the SMILES, hydrogens last

N#Cc1ccc(/C=C/CS)cc1

atom x y z dx dy dz Fx Fy Fz work
N1 4.164 1.981 3.210 -0.001 0.006 0.018 738.5 399.0 602.8 -6.3
C2 3.410 1.562 2.553 0.106 0.053 -0.019 -1021.9 -511.6 -745.0 60.6
C3 2.194 0.929 1.802 -0.048 -0.002 0.000 166.3 53.8 59.5 4.0
C4 1.598 1.532 0.622 -0.127 -0.083 -0.077 1663.2 968.7 1149.2 190.1
C5 0.738 1.114 -0.012 0.034 0.061 0.034 -1547.3 -807.6 -1132.5 70.2
C6 0.130 -0.159 0.329 -0.049 0.043 0.043 138.6 -213.9 10.5 7.8
C7 -0.893 -0.881 -0.578 -0.007 -0.035 -0.089 59.1 -29.4 427.2 18.7
C8 -1.275 -0.517 -1.764 0.044 -0.049 -0.067 -32.7 181.1 -203.3 -1.7
C9 -2.332 -1.201 -2.528 0.080 -0.033 -0.104 -304.8 153.8 411.3 36.1
S10 -3.847 0.029 -2.737 -0.001 0.112 -0.023 145.2 -95.2 -157.1 3.6
C11 0.803 -0.906 1.429 0.106 -0.040 0.027 -584.9 -45.3 -400.8 35.5
C12 1.720 -0.321 2.190 -0.001 -0.008 0.034 207.9 139.6 144.0 -1.8
H13 2.095 2.561 0.422 -0.030 -0.022 -0.015 -84.9 -168.3 0.7 -3.1
H14 0.359 1.597 -0.956 0.056 -0.004 -0.070 31.2 -29.9 119.8 3.3
H15 -1.513 -1.693 -0.081 -0.179 0.030 -0.049 121.3 69.1 -53.2 8.5
H16 -0.914 0.431 -2.234 -0.023 0.037 -0.037 -0.6 -100.4 29.5 2.4
H17 -2.037 -1.388 -3.448 0.058 0.068 -0.022 104.6 -97.3 -429.4 -4.4
H18 -2.796 -2.075 -2.040 -0.068 -0.009 -0.142 60.6 31.0 -21.1 0.7
H19 -4.098 0.103 -1.480 -0.031 -0.102 -0.054 -23.0 5.0 153.8 4.1
H20 0.279 -1.873 1.648 -0.016 -0.041 -0.028 100.2 83.9 6.2 2.6
H21 2.018 -0.855 3.070 -0.101 -0.017 0.057 63.5 13.7 28.0 2.5

Sum of the work: 433.4 kJ/mol. Energy above the relaxed shape: 390.2 kJ/mol

C=CO[C@@H](/C=C/P(C)C)[S@@](C)=O

atom x y z dx dy dz Fx Fy Fz work
C1 1.594 -3.566 -0.223 -0.043 -0.032 -0.073 -72.2 108.6 107.2 4.1
C2 1.879 -2.318 -0.571 -0.075 0.000 0.007 295.9 16.7 -213.6 11.8
O3 1.112 -1.239 -0.298 -0.014 0.013 0.018 -35.2 -12.0 -12.5 -0.1
C4 1.507 -0.018 -0.860 -0.024 -0.002 -0.045 26.2 -41.8 173.9 4.2
C5 0.360 0.903 -0.863 -0.028 -0.035 0.021 1457.4 452.3 -558.0 34.2
C6 -0.733 0.708 -0.526 0.116 0.039 -0.065 -1459.4 -169.8 497.3 104.1
P7 -2.143 1.895 -0.538 0.037 -0.005 0.041 85.5 108.0 -126.8 1.3
C8 -3.367 0.859 -1.355 0.091 0.011 0.023 -150.7 36.6 -297.5 10.1
C9 -2.784 1.835 1.136 0.012 0.031 -0.016 29.8 -256.7 16.9 3.9
S10 2.908 0.709 0.185 0.010 -0.041 -0.004 -287.0 272.6 -20.3 7.0
C11 2.112 0.510 1.821 -0.032 0.039 0.030 305.3 -234.3 -132.7 11.4
O12 3.984 -0.220 0.076 -0.066 -0.040 -0.015 231.1 -216.5 12.4 3.4
H13 2.314 -4.326 -0.343 0.017 0.031 0.028 45.2 -64.0 -36.6 1.1
H14 0.768 -3.702 0.459 0.031 0.013 0.042 -20.6 -35.2 -13.0 0.8
H15 2.856 -2.078 -1.188 -0.001 0.005 -0.065 -201.9 -46.2 127.0 4.1
H16 1.996 -0.112 -1.814 -0.016 0.010 -0.020 6.3 -22.3 -53.2 -0.4
H17 0.705 1.889 -1.294 0.083 -0.022 0.007 -56.3 -74.8 39.4 1.4
H18 -1.008 -0.202 -0.074 0.056 0.112 -0.023 -26.4 -136.5 34.4 8.8
H19 -3.569 -0.048 -0.874 0.015 0.056 -0.012 9.9 -155.2 90.0 4.8
H20 -4.391 1.330 -1.381 0.019 -0.050 -0.007 106.1 6.5 4.9 -0.8
H21 -3.164 0.585 -2.479 0.017 -0.074 -0.065 2.2 73.2 206.1 9.4
H22 -3.691 2.341 1.250 0.053 0.004 0.028 -140.5 81.2 -16.0 3.8
H23 -2.935 0.790 1.472 0.011 0.018 0.000 -14.4 29.3 -22.6 -0.2
H24 -2.124 2.225 1.843 -0.038 -0.062 0.022 126.5 91.6 91.5 4.2
H25 1.936 -0.556 1.875 -0.047 0.041 -0.041 19.7 -32.8 33.2 1.8
H26 1.217 0.954 1.917 0.010 -0.069 0.064 -277.3 206.1 22.6 7.8
H27 2.896 0.824 2.488 0.042 -0.018 -0.037 -5.2 15.4 46.2 1.1

Sum of the work: 243.3 kJ/mol. Energy above the relaxed shape: 224.4 kJ/mol